# Vibrations, calculated (gas phase, harmonic)

## N#CCC(=N)c1ccc(Cl)cc1, C9H7ClN2

Vibrational wavenumbers, cm⁻¹: 33, 68, 105, 107, 189, 260, 266, 324, 361, 413, 429, 461, 467, 538, 562, 640, 717, 719, 809, 823, 851, 898, 933, 968, 998, 1004, 1008, 1034, 1122, 1128, 1195, 1210, 1239, 1297, 1317, 1330, 1394, 1438, 1467, 1533, 1613, 1644, 1682, 2303, 3059, 3104, 3197, 3209, 3217, 3222, 3460
Zero-point energy: 3.804 eV
Entropy at 298.15 K (vibrations below 60 cm^-1 counted as 60): 431.2 J/(mol K)
Rotational constants (GHz): 3.362, 0.324, 0.296

## N#CCC(=N)c1ccc(N)cc1, C9H9N3

Vibrational wavenumbers, cm⁻¹: 37, 74, 112, 119, 202, 277, 303, 319, 362, 381, 414, 449, 474, 483, 553, 569, 616, 650, 729, 783, 820, 841, 850, 885, 932, 956, 992, 998, 1008, 1032, 1090, 1148, 1193, 1220, 1237, 1299, 1318, 1333, 1363, 1402, 1467, 1472, 1561, 1624, 1655, 1671, 1679, 2303, 3060, 3105, 3176, 3176, 3197, 3214, 3463, 3579, 3686
Zero-point energy: 4.520 eV
Entropy at 298.15 K (vibrations below 60 cm^-1 counted as 60): 428.6 J/(mol K)
Rotational constants (GHz): 3.371, 0.431, 0.383

## N#CCCC(=N)C(F)F, C5H6F2N2

Vibrational wavenumbers, cm⁻¹: 45, 70, 85, 102, 218, 263, 333, 367, 376, 503, 544, 572, 695, 779, 870, 961, 984, 1031, 1059, 1087, 1130, 1177, 1207, 1267, 1322, 1344, 1385, 1408, 1460, 1474, 1484, 1721, 2300, 3045, 3087, 3089, 3092, 3134, 3467
Zero-point energy: 3.009 eV
Entropy at 298.15 K (vibrations below 60 cm^-1 counted as 60): 402.0 J/(mol K)
Rotational constants (GHz): 4.184, 0.703, 0.622

## N#CCCC(=N)[C@H]1CO1, C6H8N2O

Vibrational wavenumbers, cm⁻¹: 53, 71, 101, 111, 220, 250, 298, 367, 374, 521, 558, 660, 776, 815, 882, 918, 942, 967, 1015, 1061, 1064, 1099, 1107, 1170, 1177, 1202, 1263, 1277, 1320, 1342, 1406, 1467, 1472, 1483, 1527, 1709, 2298, 3039, 3075, 3088, 3116, 3135, 3142, 3218, 3427
Zero-point energy: 3.694 eV
Entropy at 298.15 K (vibrations below 60 cm^-1 counted as 60): 398.8 J/(mol K)
Rotational constants (GHz): 5.566, 0.671, 0.627

## N#Cc1ccc(C(=N)CCCl)cc1, C10H9ClN2

Vibrational wavenumbers, cm⁻¹: 33, 50, 82, 98, 104, 146, 208, 244, 257, 336, 380, 406, 472, 530, 536, 558, 573, 654, 695, 731, 786, 790, 842, 849, 855, 928, 978, 990, 993, 1036, 1038, 1095, 1136, 1171, 1198, 1209, 1231, 1250, 1304, 1315, 1339, 1340, 1417, 1441, 1477, 1499, 1547, 1602, 1658, 1676, 2282, 3044, 3085, 3118, 3182, 3188, 3203, 3212, 3217, 3458
Zero-point energy: 4.592 eV
Entropy at 298.15 K (vibrations below 60 cm^-1 counted as 60): 464.0 J/(mol K)
Rotational constants (GHz): 2.191, 0.249, 0.227

## N#Cc1ccc(C(=N)CCO)cc1, C10H10N2O

Vibrational wavenumbers, cm⁻¹: 42, 49, 74, 114, 164, 194, 214, 257, 311, 374, 406, 421, 488, 525, 552, 556, 583, 595, 653, 710, 738, 803, 836, 855, 895, 918, 945, 981, 993, 1010, 1038, 1081, 1109, 1135, 1198, 1209, 1224, 1229, 1260, 1301, 1331, 1338, 1403, 1420, 1439, 1450, 1461, 1510, 1547, 1602, 1658, 1673, 2283, 3022, 3030, 3075, 3103, 3187, 3203, 3212, 3217, 3465, 3758
Zero-point energy: 4.986 eV
Entropy at 298.15 K (vibrations below 60 cm^-1 counted as 60): 450.2 J/(mol K)
Rotational constants (GHz): 3.107, 0.325, 0.303